Isomers of C5H11NO (calculated, gas phase, 298.15 K, ±0.17 kcal/mol)

isomer: enthalpy above the lowest of these (kcal/mol)
NC/C=C\CCO: 0.0
NC/C=C/CCO: 0.5